# Calculated geometry and vibrations (gas phase, Å, at the energy minimum)

## C1CC[C@H]2SOC[C@H]2C1, C7H12OS

21
C7H12OS
C -1.28 1.08 -0.93
C -0.61 -0.08 -1.66
H -2.11 1.50 1.01
H 2.42 -1.73 0.76
O 2.53 0.34 0.55
H -2.18 1.36 -1.47
H -2.28 -0.17 0.51
S 2.08 0.47 -1.06
C 1.90 -0.82 1.09
H -0.34 0.20 -2.68
H 1.97 -0.74 2.18
H 0.33 1.22 1.28
C -0.31 0.34 1.25
H -0.03 -1.75 0.78
H -0.61 1.94 -0.93
H -0.53 0.06 2.28
C -1.60 0.69 0.50
C 0.46 -0.80 0.59
H -1.32 -0.91 -1.75
C 0.62 -0.62 -0.93
H 0.90 -1.58 -1.37

Vibrational wavenumbers, cm⁻¹: 98, 150, 214, 269, 343, 354, 396, 468, 513, 588, 666, 697, 717, 794, 848, 873, 901, 928, 952, 1000, 1008, 1064, 1068, 1095, 1112, 1122, 1169, 1210, 1230, 1258, 1267, 1306, 1318, 1347, 1350, 1366, 1376, 1393, 1402, 1409, 1487, 1491, 1497, 1504, 1508, 3014, 3015, 3018, 3036, 3039, 3043, 3062, 3070, 3079, 3085, 3091, 3108
Zero-point energy: 5.008 eV
Entropy at 298.15 K (vibrations below 60 cm^-1 counted as 60): 366.4 J/(mol K)
Rotational constants (GHz): 2.283, 1.335, 1.045

## C1CC[C@H]2SOC[C@@H]2C1, C7H12OS

21
C7H12OS
H 1.81 1.06 -1.12
H -1.53 -1.47 -2.08
H -1.30 0.78 0.81
C 0.79 0.80 -0.83
C -0.69 -0.11 0.94
H 2.31 1.22 1.75
H 0.88 -1.09 -1.84
H 0.72 2.04 1.74
H 1.32 -0.71 0.59
H -2.26 -1.47 0.31
H 0.18 0.19 -2.82
C -1.19 -0.69 -1.40
H -0.62 -2.10 0.15
C 0.21 -0.22 -1.81
H 0.20 1.73 -0.86
H -1.89 0.14 -1.50
S -0.57 -0.47 2.71
C 0.75 0.22 0.57
C -1.24 -1.21 0.04
O 0.91 0.32 2.91
C 1.23 1.07 1.73

Vibrational wavenumbers, cm⁻¹: 81, 162, 213, 277, 321, 335, 398, 438, 484, 530, 586, 689, 768, 818, 852, 874, 896, 954, 975, 1003, 1026, 1070, 1080, 1109, 1127, 1147, 1160, 1214, 1226, 1247, 1284, 1301, 1318, 1332, 1362, 1369, 1375, 1387, 1392, 1408, 1491, 1492, 1497, 1507, 1511, 3001, 3016, 3021, 3026, 3030, 3033, 3042, 3077, 3082, 3086, 3094, 3112
Zero-point energy: 5.003 eV
Entropy at 298.15 K (vibrations below 60 cm^-1 counted as 60): 370.2 J/(mol K)
Rotational constants (GHz): 2.645, 1.136, 0.843

## C[C@H]1CO[C@H](N(C)C)C[C@@H]1C(N)=O, C9H18N2O2

31
C9H18N2O2
C -0.19 2.57 -0.92
C 1.50 0.89 -0.16
C 1.65 -0.41 0.62
O 0.74 -1.40 0.20
H 3.52 1.57 0.23
H -2.13 -3.88 0.99
N -1.51 -2.07 0.16
H -1.72 -1.79 -1.91
H -1.36 -2.77 2.13
C 2.50 1.93 0.33
H 1.67 0.68 -1.22
O 0.07 2.56 -2.11
C -0.91 0.25 -0.41
H -0.51 -3.01 -1.47
C 0.05 1.37 -0.02
H -0.37 -3.68 0.98
H -0.72 -0.73 1.48
H 1.53 -0.21 1.69
H -2.24 -3.35 -1.30
H -0.97 3.66 0.66
H 2.65 -0.83 0.47
H 2.41 2.85 -0.24
H -0.78 0.04 -1.47
C -0.62 -0.99 0.42
H -0.12 1.65 1.02
N -0.74 3.66 -0.32
C -1.32 -3.16 1.11
H 2.33 2.16 1.38
H -0.96 4.46 -0.88
C -1.48 -2.58 -1.20
H -1.95 0.55 -0.25

Vibrational wavenumbers, cm⁻¹: 30, 60, 84, 111, 132, 143, 181, 210, 221, 238, 244, 265, 272, 325, 356, 372, 426, 445, 484, 515, 566, 594, 634, 653, 773, 808, 859, 895, 912, 948, 987, 1008, 1058, 1072, 1075, 1093, 1110, 1118, 1121, 1150, 1170, 1179, 1195, 1219, 1242, 1267, 1294, 1313, 1333, 1339, 1352, 1373, 1380, 1414, 1418, 1428, 1436, 1444, 1475, 1490, 1492, 1500, 1506, 1508, 1510, 1512, 1528, 1626, 1763, 2951, 2960, 2996, 2999, 3001, 3027, 3056, 3061, 3081, 3093, 3094, 3102, 3116, 3116, 3120, 3141, 3610, 3753
Zero-point energy: 7.472 eV
Entropy at 298.15 K (vibrations below 60 cm^-1 counted as 60): 494.9 J/(mol K)
Rotational constants (GHz): 1.357, 0.490, 0.415